Computed tautomeric equilibria (isolated molecules, 298.15 K, machine-learned potential, ±1.5 kJ/mol)

tautomer A,tautomer B,ΔH (A to B) (kJ/mol),ΔG (A to B) (kJ/mol),B at equilibrium (%)
OC=C1COC(Br)C1,O=CC1COC(Br)C1,-33,-32,>99